Enthalpies of isomers of C7H15NO2S, calculated (isolated molecules, 298.15 K, from a machine-learned potential, ±0.9 kJ/mol)

| isomer | relative enthalpy (kJ/mol) |
| --- | --- |
| CC(C)C/N=C\CS(C)(=O)=O | 19 |
| CC(C)C/N=C/CS(C)(=O)=O | 0 |